Electron affinities of radicals, calculated (isolated molecules, 298.15 K, ±1.8 kJ/mol)

| radical | anion | electron affinity (kJ/mol) |
| --- | --- | --- |
| [C]#CCCB(C)C | [C-]#CCCB(C)C | 307.6 |